# Computed geometry of C[Si](C)(C)[C@@H]1C[C@]2(C=O)CC[C@@]2(S(C)(=O)=O)[C@H]1C(N)=O, C13H23NO4SSi (gas phase, Å, at the energy minimum)

Rotational constants (GHz): 0.378, 0.301, 0.243

43
C13H23NO4SSi
H 0.22 -0.33 2.68
H -0.98 2.81 -0.52
H -0.49 1.35 1.28
O -2.15 0.24 2.64
H 1.44 2.99 2.40
H 0.82 3.80 0.97
H -3.11 -1.90 -0.36
C -2.12 -2.35 -0.36
C 0.22 -0.63 1.63
C -0.99 -1.25 -0.32
O -3.15 0.54 -0.75
C 3.22 0.61 1.05
C 1.63 3.17 1.34
C -0.06 -2.06 -2.81
H -2.05 -3.09 -1.15
H -0.24 -1.04 -3.14
C -0.76 0.25 -0.57
H 2.55 3.75 1.26
N -1.86 2.39 -0.77
H -0.87 -3.57 0.99
H 4.13 1.21 0.93
H 2.87 2.59 -1.54
H 1.12 -1.21 1.42
H -2.68 2.97 -0.73
Si 1.75 1.56 0.39
H 2.12 1.07 -2.01
H -0.93 -2.68 -2.95
O 1.61 -1.21 -1.03
O 0.58 -3.43 -0.70
C 1.98 1.97 -1.42
H -0.19 0.44 -1.48
C 0.11 0.64 0.71
H 0.79 -2.47 -3.34
C -1.63 -2.80 1.05
S 0.45 -2.06 -1.11
C -2.04 1.05 -0.69
H 3.11 0.41 2.12
C -1.04 -1.35 1.20
H 3.35 -0.33 0.53
H -2.39 -3.07 1.77
C -2.25 -0.59 1.78
H -3.24 -0.92 1.44
H 1.14 2.53 -1.83